Electron affinities of radicals, calculated (gas phase, 298.15 K, machine-learned potential, ±2 kJ/mol)

{"radical": "CN(C)c1ccnc(C([NH])=O)c1", "anion": "CN(C)c1ccnc(C([NH-])=O)c1", "electron_affinity_kj_per_mol": 270}
{"radical": "[CH2]C(=O)Oc1cc(CO)nc(C2CC2)c1", "anion": "[CH2-]C(=O)Oc1cc(CO)nc(C2CC2)c1", "electron_affinity_kj_per_mol": 249}
{"radical": "CC(=O)Oc1cc(C[O])nc(C2CC2)c1", "anion": "CC(=O)Oc1cc(C[O-])nc(C2CC2)c1", "electron_affinity_kj_per_mol": 220}
{"radical": "[CH2]C(=O)NC1CC(=O)N(Cc2ccccc2)C1", "anion": "[CH2-]C(=O)NC1CC(=O)N(Cc2ccccc2)C1", "electron_affinity_kj_per_mol": 185}
{"radical": "CC(=O)[N]C1CC(=O)N(Cc2ccccc2)C1", "anion": "CC(=O)[N-]C1CC(=O)N(Cc2ccccc2)C1", "electron_affinity_kj_per_mol": 304}
{"radical": "CC(=O)NC1[CH]C(=O)N(Cc2ccccc2)C1", "anion": "CC(=O)NC1[CH-]C(=O)N(Cc2ccccc2)C1", "electron_affinity_kj_per_mol": 209}
{"radical": "O=S(=O)([CH]C(F)(F)F)NCF", "anion": "O=S(=O)([CH-]C(F)(F)F)NCF", "electron_affinity_kj_per_mol": 306}
{"radical": "O=S(=O)(CC(F)(F)F)[N]CF", "anion": "O=S(=O)(CC(F)(F)F)[N-]CF", "electron_affinity_kj_per_mol": 383}
{"radical": "[CH2]C(=O)NCCC(=O)O", "anion": "[CH2-]C(=O)NCCC(=O)O", "electron_affinity_kj_per_mol": 227}
{"radical": "CC(=O)[N]CCC(=O)O", "anion": "CC(=O)[N-]CCC(=O)O", "electron_affinity_kj_per_mol": 346}
{"radical": "CC(=O)NC[CH]C(=O)O", "anion": "CC(=O)NC[CH-]C(=O)O", "electron_affinity_kj_per_mol": 221}
{"radical": "CC(=O)NCCC([O])=O", "anion": "CC(=O)NCCC(=O)[O-]", "electron_affinity_kj_per_mol": 379}
{"radical": "[CH2]S(=O)(=O)c1cccc(S(=O)(=O)NCN)c1", "anion": "[CH2-]S(=O)(=O)c1cccc(S(=O)(=O)NCN)c1", "electron_affinity_kj_per_mol": 269}
{"radical": "CS(=O)(=O)c1cccc(S(=O)(=O)[N]CN)c1", "anion": "CS(=O)(=O)c1cccc(S(=O)(=O)[N-]CN)c1", "electron_affinity_kj_per_mol": 343}